# Pair of linked rings of single atoms of S and Zn, Zn12S12, computed

Start (Å):
Zn 4.22 -0.00 0.03
Zn 3.55 2.09 -0.11
Zn 1.97 3.40 0.07
Zn -0.01 3.99 0.07
Zn -2.17 3.66 -0.09
Zn -3.52 1.94 -0.01
Zn -3.98 -0.02 0.02
Zn -3.46 -1.97 0.13
Zn -2.21 -3.73 -0.05
Zn 0.13 -4.03 -0.02
Zn 2.02 -3.45 0.09
Zn 3.46 -1.94 -0.01
S 8.37 0.08 -0.05
S 7.56 0.05 2.09
S 6.21 -0.06 3.48
S 4.36 -0.14 4.00
S 2.20 -0.02 3.67
S 0.69 0.00 2.06
S 0.24 0.10 0.03
S 0.63 0.00 -2.02
S 2.20 0.02 -3.73
S 4.17 -0.01 -3.95
S 6.14 -0.02 -3.48
S 7.75 -0.04 -1.95

Relaxed: Zn12S12
Energy released: 614 kcal/mol, ±2%

Heated to 2200 K, 1.5 ps at each temperature: Zn7S12, Zn2 and 3 Zn

---

# Snake of single atoms of H, H12

Start (Å):
H 0.08 0.03 0.03
H 0.42 0.85 -0.04
H 1.18 1.37 -0.03
H 1.89 0.71 0.04
H 2.52 -0.13 -0.05
H 2.99 -0.93 -0.03
H 3.83 -1.18 0.00
H 4.45 -0.60 0.03
H 4.99 0.28 0.02
H 5.48 1.17 -0.15
H 6.56 1.16 -0.05
H 6.94 0.47 -0.00

Relaxed: 6 H2
Energy released: 200 kcal/mol, ±2%

Relaxed positions (Å):
H (-2.17, -0.02, 0.01); H (-1.68, 0.53, 0.00); H (0.56, 2.23, 0.04); H (1.30, 2.12, 0.06); H (1.60, -0.90, -0.17); H (2.15, -1.40, -0.13); H (4.72, -2.32, 0.01); H (5.38, -1.99, 0.04); H (5.43, 1.01, -0.10); H (5.72, 1.69, -0.16); H (8.94, 1.42, 0.05); H (9.37, 0.82, 0.10)

---

# Spider of single atoms of C, H and S, C10H14S15

Start (Å):
H (1.50, 0.04, 0.04); C (0.81, 1.12, -0.05); H (-0.29, 1.24, -0.00); C (-1.26, 0.58, -0.06); C (-1.16, -0.55, -0.03); S (-0.40, -1.27, -0.07); H (0.94, -1.30, -0.03); S (2.49, 1.03, 0.67); S (3.54, 1.43, 1.06); H (4.46, 1.77, 0.19); C (5.25, 2.30, -1.03); S (1.04, 2.46, 0.60); C (1.49, 3.60, 1.05); S (1.80, 4.41, 0.13); C (2.10, 5.23, -0.99); H (-1.10, 2.61, 0.58); H (-1.51, 3.55, 1.07); S (-1.85, 4.39, 0.02); C (-2.16, 5.08, -0.92); C (-2.40, 0.88, 0.59); H (-3.55, 1.53, 1.16); S (-4.48, 1.83, 0.16); H (-5.12, 2.14, -0.90); S (-2.49, -0.99, 0.59); C (-3.56, -1.48, 1.16); H (-4.43, -1.90, 0.01); S (-5.27, -2.17, -0.95); H (-1.01, -2.44, 0.66); H (-1.35, -3.62, 1.04); H (-1.75, -4.36, 0.02); S (-2.09, -5.19, -0.89); H (1.00, -2.45, 0.66); S (1.56, -3.43, 1.02); S (1.87, -4.30, 0.13); S (2.17, -5.31, -0.94); H (2.46, -1.08, 0.56); S (3.62, -1.51, 1.05); C (4.40, -1.74, 0.10); S (5.17, -2.16, -0.92)

Relaxed: C4H4S3, H2S4, C2HS, 2 CHS2, 2 CS and 3 other small pieces
Energy released: 145.9 eV, ±2%

Relaxed positions (Å):
H 1.88 1.65 -1.97
C 0.93 1.46 -1.45
H -2.05 1.92 -1.19
C -2.67 1.18 -0.69
C -2.40 -0.11 -0.46
S -1.11 -1.23 -0.69
H -0.22 -0.29 -1.09
S 3.94 0.51 -0.03
S 5.36 0.99 1.25
H 7.11 0.50 -0.43
C 6.77 0.81 0.55
S 0.99 2.40 -0.05
C 0.11 3.05 1.09
S 1.81 5.85 -1.45
C 2.22 4.59 -2.23
H -1.87 1.78 2.43
H -2.41 1.35 2.72
S -3.23 5.36 0.29
C -2.11 4.57 -0.39
C -4.02 1.47 -0.10
H -4.03 2.07 0.81
S -5.34 2.02 -1.14
H -5.15 1.12 -2.12
S -3.98 -0.46 0.41
C -4.74 -1.70 0.99
H -6.92 -0.76 0.23
S -7.73 -0.08 -0.59
H -2.27 -3.77 1.22
H -1.63 -4.14 1.27
H 2.86 -5.67 1.48
S 3.38 -5.38 0.28
H 0.04 -2.00 1.61
S 1.32 -2.27 1.92
S 2.03 -2.44 0.01
S 1.76 -4.41 -0.50
H 4.09 -2.17 1.68
S 5.23 -2.50 2.34
C 6.25 -2.68 1.03
S 6.25 -2.60 -0.54

Heated to 2200 K, 1.5 ps at each temperature: C4H5S4, H2S4, CH2S2, C2HS, CS2 and 4 other small pieces